## Proton affinities, calculated (gas phase, 298.15 K, ±0.5 kcal/mol)

### Sc1cc(C2CC2)n[nH]1

{"ion_formed": "Sc1cc(C2CC2)[nH+][nH]1", "atom": "N", "proton_affinity_kcal_per_mol": 219.0}
{"ion_formed": "[SH2+]c1cc(C2CC2)n[nH]1", "atom": "S", "proton_affinity_kcal_per_mol": 178.8}

### Sc1cc(Cc2ccccc2)n[nH]1

{"ion_formed": "Sc1cc(Cc2ccccc2)[nH+][nH]1", "atom": "N", "proton_affinity_kcal_per_mol": 222.1}
{"ion_formed": "[SH2+]c1cc(Cc2ccccc2)n[nH]1", "atom": "S", "proton_affinity_kcal_per_mol": 179.8}